Electron affinities of radicals (calculated, isolated molecules, 298.15 K, ±2 kJ/mol)

| radical | anion | electron affinity (kJ/mol) |
| --- | --- | --- |
| [CH2]S(=O)(=O)c1ccc(C=[N+]=[N-])o1 | [CH2-]S(=O)(=O)c1ccc(C=[N+]=[N-])o1 | 241 |